Distorted molecules, calculated positions (Å) and forces (eV/Å, ±0.009). Atoms in the order of the SMILES, hydrogens last

# N#CC[C@@H](O)[C@@H](O)CN

Energy above the relaxed shape: 11.563 eV

19
positions, forces
N -2.220 -0.362 2.843 3.794 -2.004 -11.278
C -1.766 -0.651 1.471 -8.723 9.498 25.506
C -1.421 -1.214 0.485 1.779 -7.742 -17.621
C 0.075 -1.226 0.030 -2.549 -2.977 5.813
O 0.021 -1.674 -1.182 0.840 -2.588 -5.579
C 0.673 0.063 0.124 5.437 -4.597 9.400
O 2.145 -0.487 -0.126 -1.331 7.905 -1.488
C 0.135 1.053 -0.615 0.128 11.634 12.248
N 0.991 2.215 -0.617 3.115 -0.262 3.627
H -1.996 -0.612 -0.618 1.174 -1.354 2.686
H -1.900 -2.309 0.308 1.189 2.177 0.498
H 0.397 -2.025 0.898 0.536 1.911 -2.128
H 0.878 -1.862 -1.645 -0.940 0.550 1.353
H 0.597 0.373 1.321 0.712 -0.729 -2.705
H 2.365 0.697 -0.420 0.193 -4.693 0.870
H 0.026 0.675 -1.367 -2.948 -5.691 -15.746
H -0.735 1.404 -0.038 -0.672 -0.917 -0.909
H 1.123 2.779 0.301 -0.603 -2.241 -1.494
H 0.803 2.945 -1.185 -1.131 2.122 -3.054

# C#C[C@@H]1[C@H]2C=CC=C[C@@H]12

Energy above the relaxed shape: 0.351 eV

17
positions, forces
C 1.729 3.039 0.910 1.199 2.208 0.869
C 1.098 2.147 0.441 -0.629 -1.281 -0.430
C 0.386 1.012 -0.052 -1.038 1.618 -2.934
C -0.404 0.184 0.861 0.479 -0.305 2.436
C -1.638 -0.429 0.449 -0.636 -0.459 -0.562
C -1.706 -1.268 -0.602 1.814 0.029 0.094
C -0.450 -1.757 -1.248 -3.477 -0.561 -0.810
C 0.733 -1.389 -0.850 2.186 0.538 1.022
C 0.870 -0.358 0.191 2.020 -0.633 0.851
H 2.231 3.924 1.282 -0.309 -0.733 -0.233
H -0.126 1.170 -1.066 0.902 -0.214 1.492
H -0.298 0.447 1.945 -0.195 -0.252 -1.158
H -2.517 -0.230 1.024 -0.393 0.118 0.253
H -2.628 -1.721 -0.862 -0.651 -0.281 -0.326
H -0.591 -2.502 -2.023 0.181 -0.001 0.038
H 1.638 -1.879 -1.216 -0.312 0.243 0.097
H 1.800 -0.397 0.822 -1.139 -0.032 -0.699

# C=C[C@@H](COC)C[C@H](C=C)C1CC1

Energy above the relaxed shape: 6.076 eV

33
positions, forces
C -1.968 -1.369 3.287 -6.738 3.897 -3.781
C -1.941 -0.838 1.979 -1.370 -0.141 2.406
C -0.757 -0.812 1.099 1.539 -3.911 -0.171
C -1.092 -1.691 -0.277 0.951 3.901 2.966
O -2.011 -0.858 -1.057 5.013 4.745 11.260
C -2.172 -1.361 -2.134 -6.445 -7.030 -9.346
C -0.230 0.525 0.808 -1.278 2.803 1.642
C 0.946 0.648 -0.095 2.455 -1.979 2.478
C 2.145 -0.143 0.627 -1.425 0.112 -3.333
C 2.745 -1.121 -0.077 3.580 1.216 8.367
C 1.367 2.048 -0.269 -1.638 0.619 5.163
C 0.693 2.753 -1.473 -1.593 6.701 4.651
C 2.078 2.441 -1.338 6.704 0.207 -9.150
H -3.047 -1.222 3.899 3.380 -0.699 -1.577
H -1.152 -1.763 3.684 3.233 -1.753 1.917
H -2.831 -0.334 1.496 0.750 -0.722 0.989
H 0.084 -1.410 1.703 -1.501 0.904 -1.545
H -0.075 -1.795 -0.738 -1.376 -0.613 -0.161
H -1.608 -2.498 0.208 -0.128 -1.146 -0.955
H -2.944 -0.828 -2.707 0.337 0.206 -0.224
H -1.426 -1.691 -2.816 1.680 0.284 -0.370
H -2.738 -2.353 -1.878 0.439 0.321 -1.413
H -1.051 1.173 0.404 0.478 -0.430 0.349
H 0.027 0.961 1.849 -0.245 -0.266 -1.588
H 0.746 0.143 -1.035 0.120 0.192 -0.356
H 2.487 0.225 1.564 0.035 -0.017 0.738
H 2.547 -1.295 -0.997 -1.427 -1.516 -5.890
H 3.663 -1.610 0.459 -1.779 0.624 -1.452
H 1.701 2.649 0.675 -1.444 -1.232 -1.440
H 0.451 3.932 -1.079 0.140 -3.406 -1.612
H -0.103 2.198 -1.830 -0.959 -0.832 -1.313
H 2.220 1.660 -2.217 0.777 1.067 2.080
H 2.928 3.290 -1.444 -2.265 -2.107 0.672

# O=N[C@@H](Cl)C[N+](=O)[O-]

Energy above the relaxed shape: 0.490 eV

11
positions, forces
O -0.348 2.519 -0.629 -0.650 0.606 0.077
N 0.463 1.667 -0.562 0.961 -0.925 -0.019
C 0.312 0.673 0.576 0.316 1.042 1.300
Cl -1.232 0.925 1.483 0.869 -0.412 -0.371
C 0.569 -0.747 0.117 -2.613 3.153 -1.778
N -0.654 -1.189 -0.728 1.835 2.991 -0.320
O -1.163 -0.312 -1.481 0.610 -2.272 1.348
O -0.907 -2.340 -0.565 -1.427 -1.416 -0.617
H 1.169 0.930 1.285 -1.079 -0.106 -0.874
H 1.434 -0.706 -0.490 0.814 -0.544 -0.630
H 0.570 -1.314 0.961 0.365 -2.119 1.885